Geometry of C=C[C@@H](CS)C(=O)O, C5H8O2S (calculated, gas phase, Å, at the energy minimum)

16
C=C[C@@H](CS)C(=O)O
C 2.0255 0.2923 1.4349
C 0.8702 -0.2525 1.0612
C 0.1406 0.1154 -0.2038
C -0.0010 -1.1053 -1.1081
S -0.8174 -0.7656 -2.6898
C -1.2221 0.6510 0.1733
O -2.2126 -0.0197 0.3150
O -1.2034 1.9786 0.3765
H 2.5214 -0.0176 2.3428
H 2.5011 1.0625 0.8426
H 0.4060 -1.0213 1.6694
H 0.6858 0.9043 -0.7204
H 0.9917 -1.4717 -1.3624
H -0.5359 -1.8998 -0.5936
H -2.0556 -0.6764 -2.1930
H -2.0944 2.2259 0.6554

Rotational constants (GHz): 2.102, 1.254, 0.921